Computed conformers (isolated molecules, atoms numbered as in the SMILES, hydrogens last, machine-learned potential, ±0.4 kJ/mol)

**COC/N=C/C=C\[SiH3]**

conformer,shape,ΔE (kJ/mol)
1,C1-O2-C3-N4 -179°; O2-C3-N4-C5 -1°; N4-C5-C6-C7 -3°,0.0
2,C1-O2-C3-N4 84°; O2-C3-N4-C5 8°; N4-C5-C6-C7 179°,1.0
3,C1-O2-C3-N4 -180°; O2-C3-N4-C5 0°; N4-C5-C6-C7 -179°,1.6
4,C1-O2-C3-N4 -71°; O2-C3-N4-C5 -127°; N4-C5-C6-C7 4°,1.6
5,C1-O2-C3-N4 -69°; O2-C3-N4-C5 -131°; N4-C5-C6-C7 -180°,5.5

19
COC/N=C/C=C\[SiH3] conformer 1, 0.0 kJ/mol
C -0.8402 3.3511 -0.5767
O -0.9988 1.9719 -0.3283
C 0.2453 1.3426 -0.1511
N 0.1376 -0.0638 0.0817
C -1.0099 -0.6165 0.1245
C -1.1004 -2.0622 0.3510
C -0.0196 -2.8541 0.4559
Si 1.7674 -2.3129 0.3357
H -0.2456 3.5231 -1.4783
H -0.3545 3.8513 0.2659
H -1.8320 3.7690 -0.7173
H 0.7734 1.7829 0.7031
H 0.8697 1.4847 -1.0413
H -1.9278 -0.0477 -0.0047
H -2.0994 -2.4758 0.4257
H -0.2067 -3.9099 0.6215
H 2.1060 -1.7197 -0.9696
H 2.5482 -3.5697 0.4533
H 2.1874 -1.4443 1.4490

19
COC/N=C/C=C\[SiH3] conformer 2, 1.0 kJ/mol
C -2.6237 0.1494 -0.4377
O -1.7887 1.1313 -1.0228
C -1.3119 2.0625 -0.0868
N -0.1327 1.6913 0.6656
C 0.4824 0.6239 0.3390
C 1.6892 0.2247 1.0532
C 2.3806 -0.8976 0.7830
Si 1.9782 -2.1657 -0.5246
H -2.1052 -0.4163 0.3400
H -3.5135 0.6103 -0.0022
H -2.9233 -0.5285 -1.2314
H -1.0633 2.9680 -0.6397
H -2.0934 2.3038 0.6396
H 0.1318 -0.0089 -0.4788
H 2.0015 0.9023 1.8397
H 3.2575 -1.0842 1.3949
H 1.5383 -1.5296 -1.7807
H 0.9068 -3.0723 -0.0631
H 3.1894 -2.9646 -0.7870

19
COC/N=C/C=C\[SiH3] conformer 3, 1.6 kJ/mol
C -1.2861 1.5958 2.6579
O -0.7859 1.0183 1.4732
C -1.1751 1.7589 0.3421
N -0.7015 1.2135 -0.8935
C 0.0013 0.1488 -0.8642
C 0.4882 -0.4283 -2.1118
C 1.2152 -1.5581 -2.1838
Si 1.7762 -2.6305 -0.7656
H -2.3794 1.6323 2.6480
H -0.9021 2.6107 2.7954
H -0.9567 0.9738 3.4841
H -0.7977 2.7856 0.4172
H -2.2690 1.8079 0.2846
H 0.2485 -0.3499 0.0719
H 0.2126 0.1182 -3.0066
H 1.4984 -1.8848 -3.1798
H 2.1245 -1.8310 0.4237
H 2.9657 -3.3858 -1.2022
H 0.7229 -3.5953 -0.3907

19
COC/N=C/C=C\[SiH3] conformer 4, 1.6 kJ/mol
C -0.3923 -0.6059 2.6550
O 0.3207 0.5937 2.4132
C -0.2003 1.3234 1.3456
N 0.0663 0.6691 0.0782
C 0.6379 1.3655 -0.8218
C 0.9240 0.7995 -2.1415
C 0.5459 -0.4393 -2.4999
Si -0.4019 -1.6583 -1.4430
H -1.4379 -0.3895 2.8933
H 0.0798 -1.0838 3.5075
H -0.3516 -1.2719 1.7936
H 0.2627 2.3129 1.3930
H -1.2882 1.4221 1.4420
H 0.9318 2.4037 -0.6378
H 1.4641 1.4370 -2.8317
H 0.8195 -0.7576 -3.5005
H 0.3734 -2.1393 -0.2866
H -0.6298 -2.8264 -2.3277
H -1.7240 -1.1550 -1.0309

**COC/N=C\C=C/[SiH3]**

conformer,shape,ΔE (kJ/mol)
1,C1-O2-C3-N4 -65°; O2-C3-N4-C5 -174°; N4-C5-C6-C7 -179°,0.0
2,C1-O2-C3-N4 -69°; O2-C3-N4-C5 -57°; N4-C5-C6-C7 179°,3.7
3,C1-O2-C3-N4 -69°; O2-C3-N4-C5 -59°; N4-C5-C6-C7 -179°,3.9
4,C1-O2-C3-N4 -180°; O2-C3-N4-C5 180°; N4-C5-C6-C7 -180°,8.7
5,C1-O2-C3-N4 172°; O2-C3-N4-C5 61°; N4-C5-C6-C7 177°,9.7

19
COC/N=C\C=C/[SiH3] conformer 1, 0.0 kJ/mol
C 1.7845 0.6213 -3.1641
O 0.3769 0.5249 -3.0741
C -0.0774 0.6525 -1.7614
N 0.3842 -0.4507 -0.9413
C -0.0400 -0.5542 0.2573
C -0.9727 0.3318 0.9570
C -1.3390 0.1336 2.2367
Si -0.7596 -1.2498 3.3548
H 2.1309 1.5840 -2.7740
H 2.2679 -0.1830 -2.6101
H 2.0391 0.5480 -4.2166
H -1.1657 0.6695 -1.8260
H 0.2774 1.5996 -1.3306
H 0.3387 -1.4013 0.8286
H -1.3733 1.1757 0.4084
H -2.0371 0.8500 2.6581
H -1.3117 -1.0087 4.6995
H 0.7129 -1.2863 3.4348
H -1.2361 -2.5568 2.8629

19
COC/N=C\C=C/[SiH3] conformer 2, 3.7 kJ/mol
C -1.7012 -2.3869 -0.4907
O -0.3178 -2.1555 -0.6828
C 0.3927 -2.1443 0.5298
N 0.0994 -1.0010 1.3919
C 0.2826 0.1730 0.9188
C 0.7829 0.5462 -0.4077
C 0.9161 1.8221 -0.8181
Si 0.5004 3.4150 0.0556
H -2.1537 -2.4270 -1.4764
H -1.8660 -3.3378 0.0232
H -2.1631 -1.5870 0.0900
H 1.4523 -2.1560 0.2694
H 0.1588 -3.0448 1.1012
H 0.0558 0.9959 1.5919
H 1.0519 -0.2596 -1.0767
H 1.3191 1.9524 -1.8198
H 1.7464 4.1657 0.3054
H -0.3539 4.2200 -0.8384
H -0.2027 3.2096 1.3334

19
COC/N=C\C=C/[SiH3] conformer 3, 3.9 kJ/mol
C -2.0644 1.5934 -1.4810
O -1.0949 0.6536 -1.9076
C -1.4333 -0.6600 -1.5426
N -1.3682 -0.9211 -0.1056
C -0.2507 -0.7323 0.4854
C 1.0242 -0.2927 -0.0877
C 2.1349 -0.1572 0.6613
Si 2.2915 -0.4347 2.5031
H -3.0472 1.3456 -1.8909
H -2.1343 1.6287 -0.3927
H -1.7506 2.5620 -1.8568
H -2.4540 -0.8793 -1.8620
H -0.7458 -1.3190 -2.0749
H -0.2404 -0.9459 1.5543
H 1.0485 -0.0742 -1.1465
H 3.0336 0.1528 0.1368
H 3.5884 0.1147 2.9379
H 2.2528 -1.8750 2.8245
H 1.2099 0.2405 3.2450

19
COC/N=C\C=C/[SiH3] conformer 4, 8.7 kJ/mol
C 0.4524 3.9300 0.0203
O -0.2947 2.9142 0.6453
C 0.0607 1.6557 0.1443
N -0.7432 0.6804 0.8285
C -0.5984 -0.5527 0.5348
C 0.3138 -1.1392 -0.4486
C 0.3792 -2.4635 -0.6801
Si -0.6326 -3.7875 0.1699
H 0.1305 4.8748 0.4466
H 1.5254 3.8036 0.1981
H 0.2782 3.9455 -1.0605
H 1.1311 1.4761 0.3208
H -0.1214 1.6254 -0.9399
H -1.2315 -1.2492 1.0826
H 0.9546 -0.4649 -1.0044
H 1.0898 -2.7904 -1.4326
H -0.2347 -5.0922 -0.3875
H -0.3844 -3.7857 1.6241
H -2.0747 -3.5802 -0.0616

**COC/N=C\C=C\[SiH3]**

conformer,shape,ΔE (kJ/mol)
1,C1-O2-C3-N4 66°; O2-C3-N4-C5 173°; N4-C5-C6-C7 179°,0.0
2,C1-O2-C3-N4 69°; O2-C3-N4-C5 56°; N4-C5-C6-C7 -180°,3.6
3,C1-O2-C3-N4 69°; O2-C3-N4-C5 60°; N4-C5-C6-C7 179°,3.6
4,C1-O2-C3-N4 179°; O2-C3-N4-C5 179°; N4-C5-C6-C7 179°,8.6

19
COC/N=C\C=C\[SiH3] conformer 1, 0.0 kJ/mol
C 2.9662 1.4070 -1.9174
O 2.8502 1.1352 -0.5350
C 1.5589 0.7456 -0.1807
N 1.2134 -0.5264 -0.7859
C 0.1208 -1.0935 -0.4536
C -0.8861 -0.6131 0.4983
C -2.0095 -1.3062 0.7525
Si -3.3101 -0.7257 1.9447
H 2.2819 2.2097 -2.2110
H 3.9888 1.7266 -2.0913
H 2.7507 0.5187 -2.5109
H 0.8341 1.5080 -0.4996
H 1.5594 0.6793 0.9076
H -0.1032 -2.0482 -0.9274
H -0.7067 0.3304 1.0008
H -2.1409 -2.2454 0.2196
H -2.8636 0.5530 2.5294
H -3.5091 -1.7224 3.0141
H -4.5952 -0.5327 1.2458

19
COC/N=C\C=C\[SiH3] conformer 2, 3.6 kJ/mol
C 0.7110 -0.0719 -2.7692
O -0.3335 -0.4974 -1.9133
C -0.0762 -1.7574 -1.3469
N 1.0212 -1.7802 -0.3819
C 0.9644 -0.9807 0.6121
C -0.0814 -0.0095 0.9545
C 0.0269 0.7673 2.0471
Si -1.2656 2.0088 2.5323
H 1.6437 0.0690 -2.2206
H 0.8764 -0.8000 -3.5679
H 0.3989 0.8733 -3.2020
H -1.0012 -2.0756 -0.8637
H 0.1756 -2.4696 -2.1353
H 1.7938 -1.0270 1.3178
H -0.9390 0.0705 0.2999
H 0.9242 0.6524 2.6518
H -1.7732 1.7214 3.8883
H -2.3719 1.9368 1.5600
H -0.6940 3.3697 2.5370

19
COC/N=C\C=C\[SiH3] conformer 3, 3.6 kJ/mol
C -2.1590 -1.8916 -0.6825
O -1.9016 -0.5182 -0.4536
C -1.9535 -0.1885 0.9111
N -0.8608 -0.7552 1.7007
C 0.3300 -0.4216 1.3808
C 0.7710 0.4847 0.3143
C 2.0754 0.7524 0.1275
Si 2.6936 1.9116 -1.1849
H -1.4038 -2.5225 -0.2117
H -3.1434 -2.1688 -0.2962
H -2.1385 -2.0412 -1.7574
H -1.9355 0.9008 0.9675
H -2.8876 -0.5518 1.3443
H 1.1321 -0.8476 1.9835
H 0.0181 0.9279 -0.3242
H 2.7840 0.2568 0.7880
H 3.5879 1.2026 -2.1208
H 3.4563 3.0149 -0.5684
H 1.5355 2.4553 -1.9181

19
COC/N=C\C=C\[SiH3] conformer 4, 8.6 kJ/mol
C 3.2816 -0.0959 -1.9858
O 3.0139 0.2761 -0.6549
C 1.6503 0.1411 -0.3658
N 1.4623 0.5252 1.0065
C 0.2851 0.4965 1.4959
C -0.9598 0.1115 0.8237
C -2.1403 0.1082 1.4675
Si -3.7385 -0.3746 0.6549
H 3.0181 -1.1431 -2.1677
H 2.7290 0.5300 -2.6943
H 4.3462 0.0372 -2.1489
H 1.0645 0.7837 -1.0395
H 1.3395 -0.9018 -0.5254
H 0.1810 0.7904 2.5389
H -0.9112 -0.1767 -0.2203
H -2.1312 0.4063 2.5137
H -4.3224 -1.5514 1.3269
H -3.4587 -0.6963 -0.7576
H -4.7095 0.7337 0.7321

**CO/N=C/C=C/Br**

conformer,shape,ΔE (kJ/mol)
1,C1-O2-N3-C4 -180°; N3-C4-C5-C6 180°,0.0
2,C1-O2-N3-C4 -180°; N3-C4-C5-C6 0°,12.0

13
CO/N=C/C=C/Br conformer 1, 0.0 kJ/mol
C 1.2115 -2.6254 0.2369
O 1.3202 -1.2178 0.0797
N 0.0433 -0.6764 0.0761
C 0.0940 0.5964 -0.0681
C -1.1448 1.3436 -0.0984
C -1.1450 2.6706 -0.2431
Br -2.7222 3.6817 -0.2977
H 2.2311 -2.9981 0.2347
H 0.7252 -2.8688 1.1800
H 0.6518 -3.0606 -0.5891
H 1.0489 1.1059 -0.1672
H -2.0669 0.7877 -0.0018
H -0.2470 3.2612 -0.3419

13
CO/N=C/C=C/Br conformer 2, 12.0 kJ/mol
C -0.9774 -1.8989 -1.6246
O 0.2349 -1.2580 -1.2553
N -0.0463 -0.3068 -0.2857
C 1.0227 0.2991 0.0738
C 0.9909 1.3477 1.0904
C -0.1228 1.7483 1.7066
Br -0.1070 3.0979 3.0082
H -0.7001 -2.6386 -2.3693
H -1.4307 -2.3865 -0.7632
H -1.6762 -1.1815 -2.0516
H 1.9741 0.0342 -0.3780
H 1.9370 1.8073 1.3402
H -1.0990 1.3358 1.5083

**CO/N=C/C=C\Br**

conformer,shape,ΔE (kJ/mol)
1,C1-O2-N3-C4 -179°; N3-C4-C5-C6 -180°,0.0
2,C1-O2-N3-C4 180°; N3-C4-C5-C6 -1°,19.8

13
CO/N=C/C=C\Br conformer 1, 0.0 kJ/mol
C 0.4230 2.8218 0.3459
O -0.1482 1.7139 -0.3355
N 0.2426 0.5523 0.3079
C -0.2419 -0.4780 -0.2844
C 0.0702 -1.7797 0.2600
C -0.3406 -2.9513 -0.2325
Br -1.4255 -3.1323 -1.7586
H 1.5098 2.7679 0.3205
H 0.0799 3.7016 -0.1895
H 0.0793 2.8543 1.3782
H -0.8649 -0.3757 -1.1669
H 0.6941 -1.7974 1.1443
H -0.0778 -3.8973 0.2107

13
CO/N=C/C=C\Br conformer 2, 19.8 kJ/mol
C -1.2327 -2.1844 0.8668
O -1.4415 -1.0082 0.0975
N -0.2558 -0.2884 0.0740
C -0.4061 0.7837 -0.6142
C 0.6630 1.7465 -0.8192
C 1.9225 1.7614 -0.3670
Br 2.7296 0.4765 0.7228
H -2.1835 -2.7083 0.8627
H -0.9491 -1.9284 1.8862
H -0.4601 -2.8042 0.4154
H -1.3706 0.9921 -1.0691
H 0.3927 2.5935 -1.4376
H 2.5916 2.5682 -0.6183

**CO/N=C\C=C\Br**

conformer,shape,ΔE (kJ/mol)
1,C1-O2-N3-C4 179°; N3-C4-C5-C6 -180°,0.0
2,C1-O2-N3-C4 179°; N3-C4-C5-C6 0°,6.3

13
CO/N=C\C=C\Br conformer 1, 0.0 kJ/mol
C -0.6833 2.0410 1.6173
O -0.1336 0.9374 0.9117
N -0.9826 0.6349 -0.1456
C -0.5457 -0.3520 -0.8416
C 0.6757 -1.1032 -0.6099
C 1.0041 -2.1087 -1.4242
Br 2.5585 -3.1304 -1.1991
H -1.6680 1.7923 2.0084
H -0.7544 2.9122 0.9686
H 0.0047 2.2380 2.4340
H -1.1822 -0.6179 -1.6757
H 1.3007 -0.8303 0.2263
H 0.4062 -2.4134 -2.2701

13
CO/N=C\C=C\Br conformer 2, 6.3 kJ/mol
C -0.3736 1.9752 1.2587
O -0.1600 0.8375 0.4309
N 0.2139 -0.2206 1.2405
C 0.4172 -1.3041 0.5786
C 0.3166 -1.5919 -0.8455
C -0.0199 -0.7393 -1.8207
Br -0.0951 -1.3069 -3.6114
H 0.5356 2.2228 1.8024
H -1.1842 1.7867 1.9596
H -0.6405 2.7836 0.5848
H 0.7115 -2.1250 1.2188
H 0.5437 -2.6146 -1.1170
H -0.2651 0.2966 -1.6799